Electron affinities of radicals, computed (isolated molecules, 298.15 K, from a machine-learned potential, ±0.6 kcal/mol)

radical                                anion                                   electron affinity (kcal/mol)
Cn1nnc(N[NH])n1                        Cn1nnc(N[NH-])n1                        12.7
Cn1nnc([N]N)n1                         Cn1nnc([N-]N)n1                         28.3
Cn1nnc2c(OCCC[O])c(F)ccc21             Cn1nnc2c(OCCC[O-])c(F)ccc21             45.2
Cn1nnc(CC[O])n1                        Cn1nnc(CC[O-])n1                        47.8
Cn1nnc(NS(=O)(=O)C2CSC3OC[N]C3C2)n1    Cn1nnc(NS(=O)(=O)C2CSC3OC[N-]C3C2)n1    48.9
Cn1nnc([O])c1Cl                        Cn1nnc([O-])c1Cl                        55.2
Cn1nnc(NS(=O)(=O)[C]2CSC3OCNC3C2)n1    Cn1nnc(NS(=O)(=O)[C-]2CSC3OCNC3C2)n1    57.3
Cn1nnc([N]S(=O)(=O)C2CSC3OCNC3C2)n1    Cn1nnc([N-]S(=O)(=O)C2CSC3OCNC3C2)n1    91.1
Cn1nnnc1C(=O)N(C([O])=O)c1cc(C#N)ccn1  Cn1nnnc1C(=O)N(C(=O)[O-])c1cc(C#N)ccn1  108.6